Calculated bonds broken and formed (isolated molecules, 298.15 K, bond dissociation enthalpies in kcal/mol, machine-learned potential, ±0.5 kcal/mol)

CC(C)C(C)CO + hydrogen bromide, Br -> CC(Br)C(C)CO + methane, C: ΔH -2.8 kcal/mol
  broken: C-C in CC(C)C(C)CO 86.6, Br-H in hydrogen bromide, Br 87.2
  formed: C-Br in CC(Br)C(C)CO 71.9, C-H in methane, C 104.7